## Calculated vibrations (isolated molecules, harmonic)

### CC[C@H]1C[C@@H](OC)CCC[C@H]1Cc1ccccc1, C17H26O

Harmonic vibrations (cm^-1): 32, 39, 52, 73, 83, 108, 115, 142, 167, 174, 212, 229, 246, 273, 300, 308, 325, 364, 380, 399, 412, 447, 477, 504, 534, 555, 566, 624, 630, 712, 747, 779, 787, 833, 841, 859, 860, 877, 898, 917, 937, 960, 979, 987, 1003, 1006, 1018, 1027, 1050, 1058, 1068, 1077, 1089, 1101, 1113, 1132, 1146, 1160, 1162, 1172, 1185, 1198, 1206, 1220, 1229, 1234, 1248, 1266, 1282, 1306, 1311, 1330, 1334, 1338, 1354, 1354, 1363, 1373, 1385, 1389, 1394, 1402, 1415, 1418, 1421, 1480, 1484, 1485, 1490, 1493, 1497, 1498, 1502, 1506, 1512, 1518, 1519, 1532, 1632, 1654, 2967, 2984, 2995, 3013, 3018, 3021, 3022, 3022, 3030, 3031, 3035, 3053, 3067, 3073, 3077, 3083, 3083, 3096, 3106, 3123, 3133, 3164, 3168, 3184, 3193, 3206
Zero-point energy: 1045.7 kJ/mol
Entropy at 298.15 K (vibrations below 60 cm^-1 counted as 60): 568.8 J/(mol K)
Rotational constants (GHz): 0.611, 0.230, 0.191

### CC[C@H]1C[C@H](Oc2ccco2)[C@H](N)[C@]1(C)NN, C12H21N3O2

Harmonic vibrations (cm^-1): 20, 31, 40, 94, 103, 128, 170, 177, 204, 222, 241, 258, 292, 294, 316, 326, 337, 355, 386, 444, 458, 463, 473, 504, 610, 612, 646, 653, 698, 712, 735, 785, 796, 809, 812, 859, 871, 888, 894, 896, 942, 950, 966, 970, 987, 993, 1025, 1026, 1061, 1089, 1100, 1107, 1117, 1137, 1179, 1181, 1182, 1198, 1213, 1236, 1250, 1262, 1282, 1286, 1318, 1327, 1329, 1342, 1355, 1366, 1378, 1403, 1408, 1417, 1422, 1426, 1486, 1490, 1500, 1507, 1510, 1514, 1517, 1562, 1663, 1665, 1680, 3017, 3029, 3033, 3035, 3038, 3042, 3074, 3078, 3100, 3109, 3112, 3115, 3125, 3261, 3277, 3297, 3465, 3496, 3523, 3580, 3581
Zero-point energy: 875.2 kJ/mol
Entropy at 298.15 K (vibrations below 60 cm^-1 counted as 60): 541.7 J/(mol K)
Rotational constants (GHz): 0.698, 0.336, 0.274

### CC[C@H]1C[C@H](Oc2ccco2)[C@H](N)[C@@]1(C)NN, C12H21N3O2

Harmonic vibrations (cm^-1): 36, 50, 54, 86, 103, 131, 154, 174, 203, 224, 228, 255, 274, 276, 281, 307, 322, 362, 380, 418, 443, 459, 489, 523, 586, 606, 664, 666, 695, 722, 724, 753, 792, 805, 839, 852, 863, 878, 896, 904, 936, 962, 975, 983, 997, 1016, 1032, 1036, 1074, 1090, 1095, 1104, 1117, 1152, 1158, 1165, 1184, 1219, 1233, 1244, 1264, 1270, 1277, 1300, 1308, 1324, 1336, 1344, 1352, 1364, 1391, 1397, 1408, 1420, 1433, 1444, 1484, 1495, 1499, 1509, 1513, 1517, 1527, 1573, 1645, 1669, 1689, 3011, 3031, 3037, 3044, 3047, 3048, 3067, 3085, 3109, 3114, 3117, 3124, 3137, 3262, 3280, 3303, 3454, 3502, 3530, 3575, 3582
Zero-point energy: 876.0 kJ/mol
Entropy at 298.15 K (vibrations below 60 cm^-1 counted as 60): 547.0 J/(mol K)
Rotational constants (GHz): 0.787, 0.289, 0.233

### CC[C@H]1C[C@H](Oc2ccco2)[C@@H](N)[C@]1(C)NN, C12H21N3O2

Harmonic vibrations (cm^-1): 27, 42, 55, 85, 94, 116, 136, 174, 194, 221, 251, 261, 275, 290, 303, 315, 333, 342, 399, 420, 443, 452, 474, 503, 568, 612, 620, 648, 677, 722, 753, 768, 790, 802, 833, 860, 873, 882, 894, 913, 944, 957, 969, 980, 994, 1021, 1025, 1064, 1072, 1093, 1097, 1102, 1133, 1147, 1156, 1175, 1181, 1200, 1217, 1244, 1250, 1273, 1279, 1285, 1302, 1326, 1332, 1342, 1356, 1367, 1385, 1403, 1408, 1417, 1420, 1429, 1490, 1497, 1500, 1508, 1512, 1515, 1524, 1560, 1654, 1662, 1694, 2982, 3028, 3031, 3034, 3041, 3047, 3060, 3079, 3108, 3114, 3115, 3119, 3130, 3262, 3279, 3296, 3452, 3492, 3502, 3570, 3574
Zero-point energy: 874.4 kJ/mol
Entropy at 298.15 K (vibrations below 60 cm^-1 counted as 60): 548.5 J/(mol K)
Rotational constants (GHz): 0.816, 0.290, 0.242

### CC[C@H]1C[C@H](P(C)C)OC[C@@H]1C(=O)OC, C11H21O3P

Harmonic vibrations (cm^-1): 33, 43, 47, 61, 109, 111, 144, 149, 159, 174, 179, 210, 235, 238, 253, 279, 296, 314, 322, 334, 372, 414, 474, 513, 542, 629, 667, 689, 729, 776, 781, 826, 840, 846, 871, 872, 889, 940, 946, 955, 966, 1013, 1028, 1048, 1063, 1088, 1109, 1122, 1138, 1175, 1186, 1214, 1224, 1239, 1260, 1269, 1295, 1300, 1313, 1326, 1328, 1354, 1369, 1379, 1396, 1410, 1412, 1418, 1467, 1468, 1476, 1479, 1483, 1487, 1496, 1497, 1507, 1509, 1509, 1518, 1792, 2938, 3005, 3020, 3025, 3026, 3032, 3038, 3048, 3057, 3064, 3071, 3103, 3108, 3113, 3113, 3118, 3128, 3136, 3138, 3147, 3178
Zero-point energy: 819.4 kJ/mol
Entropy at 298.15 K (vibrations below 60 cm^-1 counted as 60): 563.9 J/(mol K)
Rotational constants (GHz): 0.673, 0.367, 0.282

### CC[C@H]1C[C@@H](P(C)C)OC[C@H]1C(=O)OC, C11H21O3P

Harmonic vibrations (cm^-1): 28, 46, 53, 65, 110, 123, 154, 162, 170, 177, 186, 198, 210, 226, 244, 260, 276, 292, 350, 373, 396, 409, 471, 494, 528, 582, 688, 696, 730, 776, 782, 805, 832, 863, 868, 884, 907, 916, 952, 971, 974, 1024, 1029, 1044, 1073, 1093, 1103, 1134, 1148, 1183, 1186, 1202, 1223, 1239, 1262, 1278, 1284, 1299, 1311, 1316, 1327, 1358, 1379, 1383, 1395, 1405, 1418, 1425, 1464, 1470, 1476, 1478, 1480, 1485, 1496, 1501, 1504, 1509, 1509, 1515, 1792, 2945, 2982, 2990, 3031, 3034, 3037, 3037, 3048, 3064, 3066, 3085, 3105, 3108, 3112, 3116, 3122, 3124, 3130, 3134, 3147, 3180
Zero-point energy: 819.6 kJ/mol
Entropy at 298.15 K (vibrations below 60 cm^-1 counted as 60): 562.1 J/(mol K)
Rotational constants (GHz): 0.773, 0.353, 0.295